Vibrations (computed, gas phase, harmonic):

CC(=O)O[C@H](CCC(=O)O)C1CC1, C9H14O4:

Frequencies (harmonic, cm-1): 27, 40, 43, 56, 75, 90, 107, 113, 194, 205, 236, 297, 344, 374, 472, 502, 524, 533, 608, 633, 653, 662, 776, 784, 838, 868, 893, 913, 944, 960, 989, 1035, 1053, 1071, 1074, 1084, 1093, 1130, 1136, 1156, 1190, 1205, 1225, 1232, 1278, 1287, 1319, 1328, 1358, 1382, 1412, 1436, 1457, 1471, 1478, 1480, 1488, 1490, 1522, 1794, 1818, 3050, 3061, 3066, 3072, 3094, 3116, 3140, 3145, 3154, 3163, 3182, 3234, 3250, 3772
Zero-point energy: 141.2 kcal/mol
Entropy at 298.15 K (vibrations below 60 cm^-1 counted as 60): 510.3 J/(mol K)
Rotational constants (GHz): 1.027, 0.445, 0.336

COC(=O)c1ccc(NC(=O)[C@H]2CCCC[C@]34CCC[C@H]3C[C@H]24)[nH]1, C19H26N2O3:

Frequencies (harmonic, cm-1): 14, 20, 37, 57, 70, 75, 100, 110, 130, 145, 156, 160, 184, 200, 213, 240, 257, 287, 310, 331, 334, 348, 368, 371, 388, 396, 441, 465, 503, 519, 546, 580, 606, 610, 658, 662, 697, 700, 735, 753, 776, 783, 784, 805, 822, 834, 850, 863, 870, 873, 886, 917, 930, 945, 956, 962, 976, 1004, 1011, 1013, 1022, 1033, 1038, 1058, 1061, 1070, 1079, 1088, 1106, 1148, 1153, 1158, 1166, 1181, 1186, 1194, 1218, 1223, 1227, 1240, 1254, 1258, 1271, 1274, 1284, 1286, 1291, 1311, 1313, 1322, 1339, 1346, 1357, 1362, 1364, 1375, 1380, 1388, 1401, 1409, 1442, 1455, 1481, 1482, 1486, 1490, 1492, 1495, 1496, 1503, 1510, 1510, 1512, 1548, 1561, 1645, 1729, 1765, 3019, 3021, 3025, 3031, 3034, 3034, 3043, 3045, 3047, 3054, 3061, 3064, 3073, 3075, 3081, 3087, 3089, 3095, 3103, 3106, 3145, 3177, 3250, 3273, 3597, 3657
Zero-point energy: 271.3 kcal/mol
Entropy at 298.15 K (vibrations below 60 cm^-1 counted as 60): 645.8 J/(mol K)
Rotational constants (GHz): 0.552, 0.094, 0.091

COC(=O)c1ccc(NC(=O)[C@H]2CCCC[C@]34CCC[C@@H]3C[C@H]24)[nH]1, C19H26N2O3:

Frequencies (harmonic, cm-1): 15, 23, 38, 59, 76, 89, 109, 116, 126, 139, 157, 168, 176, 204, 218, 243, 284, 298, 319, 322, 332, 346, 369, 376, 406, 416, 459, 485, 496, 509, 527, 562, 600, 609, 625, 647, 664, 701, 722, 767, 774, 780, 783, 803, 806, 825, 850, 860, 870, 873, 894, 904, 924, 931, 949, 956, 972, 985, 998, 1020, 1032, 1037, 1050, 1052, 1060, 1076, 1100, 1109, 1124, 1148, 1154, 1156, 1181, 1182, 1186, 1198, 1223, 1231, 1239, 1243, 1246, 1250, 1258, 1270, 1274, 1285, 1290, 1296, 1311, 1314, 1325, 1338, 1343, 1362, 1378, 1389, 1394, 1400, 1407, 1437, 1452, 1453, 1482, 1485, 1488, 1496, 1496, 1498, 1501, 1506, 1510, 1511, 1522, 1550, 1564, 1647, 1727, 1765, 2982, 2998, 3020, 3028, 3030, 3032, 3051, 3055, 3063, 3064, 3065, 3066, 3070, 3075, 3077, 3084, 3097, 3109, 3123, 3142, 3144, 3177, 3249, 3272, 3598, 3649
Zero-point energy: 271.4 kcal/mol
Entropy at 298.15 K (vibrations below 60 cm^-1 counted as 60): 641.9 J/(mol K)
Rotational constants (GHz): 0.583, 0.091, 0.087

COC(=O)c1ccc(NC(=O)[C@H]2CCCC[C@]34CCC[C@@H]3C[C@@H]24)[nH]1, C19H26N2O3:

Frequencies (harmonic, cm-1): 9, 20, 48, 57, 83, 98, 108, 110, 137, 156, 169, 175, 188, 199, 218, 232, 259, 302, 320, 325, 343, 363, 377, 396, 416, 429, 465, 474, 509, 522, 558, 576, 586, 603, 609, 658, 676, 701, 730, 754, 764, 775, 775, 783, 805, 806, 840, 852, 869, 873, 883, 910, 919, 940, 955, 956, 969, 992, 1003, 1026, 1031, 1036, 1038, 1042, 1059, 1062, 1094, 1102, 1124, 1137, 1154, 1166, 1186, 1192, 1195, 1205, 1221, 1223, 1238, 1240, 1244, 1254, 1256, 1264, 1280, 1286, 1287, 1308, 1319, 1321, 1325, 1345, 1356, 1362, 1375, 1381, 1382, 1395, 1423, 1440, 1450, 1454, 1482, 1484, 1490, 1492, 1496, 1499, 1504, 1506, 1510, 1514, 1520, 1550, 1563, 1646, 1723, 1765, 3008, 3013, 3016, 3019, 3027, 3030, 3047, 3054, 3059, 3063, 3063, 3066, 3067, 3069, 3076, 3093, 3104, 3113, 3121, 3144, 3149, 3176, 3249, 3272, 3604, 3653
Zero-point energy: 271.6 kcal/mol
Entropy at 298.15 K (vibrations below 60 cm^-1 counted as 60): 636.4 J/(mol K)
Rotational constants (GHz): 0.480, 0.116, 0.104

COC(=O)c1cc(CN)no1, C6H8N2O3:

Frequencies (harmonic, cm-1): 39, 64, 99, 119, 149, 162, 220, 246, 313, 342, 386, 447, 503, 623, 651, 723, 785, 819, 852, 865, 952, 972, 985, 1012, 1034, 1084, 1122, 1184, 1186, 1218, 1263, 1309, 1338, 1411, 1473, 1479, 1498, 1507, 1511, 1526, 1647, 1664, 1788, 3029, 3070, 3083, 3153, 3188, 3296, 3512, 3601
Zero-point energy: 92.2 kcal/mol
Entropy at 298.15 K (vibrations below 60 cm^-1 counted as 60): 432.7 J/(mol K)
Rotational constants (GHz): 3.379, 0.542, 0.479